**Geometry, calculated (isolated molecules, Å, at the energy minimum)**

C[Si](C)(C)[C@]12CCC[C@H]1[C@H](CCO)C2, C12H24OSi

38
C[Si](C)(C)[C@]12CCC[C@H]1[C@H](CCO)C2 C12H24OSi
C 1.2647 -3.0505 0.2443
Si 0.2015 -1.7411 1.0565
C 1.2514 -0.8059 2.2940
C -1.2359 -2.5406 1.9472
C -0.4445 -0.5797 -0.2600
C -1.2879 -1.2736 -1.3438
C -1.0942 -0.4236 -2.6035
C 0.3856 -0.0420 -2.5367
C 0.6198 0.2647 -1.0617
C -0.0361 1.5719 -0.5575
C 0.8487 2.4780 0.2749
C 0.1055 3.6849 0.8194
O -0.4111 4.5224 -0.2065
C -1.0851 0.7535 0.2336
H 0.6809 -3.6943 -0.4145
H 2.0573 -2.5942 -0.3521
H 1.7389 -3.6872 0.9929
H 0.6811 -0.0329 2.8110
H 1.6423 -1.4881 3.0510
H 2.1047 -0.3277 1.8102
H -1.8681 -1.7887 2.4228
H -1.8591 -3.1102 1.2560
H -0.8893 -3.2235 2.7244
H -2.3333 -1.3657 -1.0448
H -0.9123 -2.2827 -1.5374
H -1.7137 0.4740 -2.5480
H -1.3603 -0.9505 -3.5188
H 0.6412 0.8021 -3.1795
H 0.9971 -0.8948 -2.8418
H 1.6657 0.1532 -0.7665
H -0.4779 2.1519 -1.3694
H 1.6998 2.8186 -0.3254
H 1.2644 1.9167 1.1176
H 0.7506 4.2572 1.4917
H -0.7638 3.3620 1.3916
H 0.3305 4.8789 -0.6989
H -1.0405 0.9147 1.3133
H -2.1186 0.8927 -0.0857

Rotational constants (GHz): 0.845, 0.413, 0.337

C[Si](C)(C)[C@]12CCC[C@H]1[C@@H](CCO)C2, C12H24OSi

38
C[Si](C)(C)[C@]12CCC[C@H]1[C@@H](CCO)C2 C12H24OSi
C -0.5443 -1.6699 -3.0344
Si -1.2367 -1.1942 -1.3632
C -2.1313 -2.6524 -0.6041
C -2.4433 0.2219 -1.5622
C 0.1623 -0.6706 -0.2380
C 1.2076 -1.7521 0.0613
C 1.8323 -1.3255 1.3942
C 0.6395 -0.7868 2.1884
C -0.2591 -0.0881 1.1638
C 0.1550 1.3258 0.6801
C 1.0345 2.1862 1.5633
C 1.4196 3.4934 0.8916
O 0.2964 4.3090 0.5855
C 0.7966 0.7121 -0.5846
H 0.1457 -2.5110 -2.9486
H -0.0005 -0.8373 -3.4841
H -1.3383 -1.9591 -3.7246
H -2.4902 -2.4130 0.3987
H -2.9972 -2.9323 -1.2065
H -1.4862 -3.5285 -0.5271
H -2.8831 0.5051 -0.6044
H -1.9639 1.1070 -1.9832
H -3.2592 -0.0614 -2.2294
H 1.9398 -1.8438 -0.7427
H 0.7297 -2.7285 0.1852
H 2.3439 -2.1415 1.9032
H 2.5667 -0.5352 1.2271
H 0.0890 -1.6269 2.6177
H 0.9320 -0.1378 3.0147
H -1.3106 -0.1674 1.4450
H -0.7341 1.8948 0.4074
H 0.5246 2.4034 2.5084
H 1.9534 1.6509 1.8205
H 2.1334 4.0423 1.5119
H 1.8996 3.2929 -0.0661
H -0.1176 4.5642 1.4119
H 0.5055 1.1642 -1.5337
H 1.8887 0.6900 -0.5431

Rotational constants (GHz): 0.863, 0.408, 0.333

c1cncc(Cc2cc[nH]c2)c1, C10H10N2

22
c1cncc(Cc2cc[nH]c2)c1 C10H10N2
C -0.7472 2.8016 -0.3825
C -0.1681 3.4939 0.6765
N 0.8242 3.0021 1.4183
C 1.2709 1.7825 1.1022
C 0.7716 1.0031 0.0630
C 1.3401 -0.3621 -0.2325
C 0.3072 -1.4458 -0.1999
C -0.5046 -1.8104 0.9129
C -1.3115 -2.8459 0.5153
N -1.0248 -3.1221 -0.7935
C -0.0436 -2.2746 -1.2378
C -0.2728 1.5363 -0.6884
H -1.5534 3.2480 -0.9465
H -0.5169 4.4834 0.9425
H 2.0784 1.4007 1.7170
H 2.1299 -0.5743 0.4909
H 1.8135 -0.3508 -1.2165
H -0.4962 -1.3553 1.8886
H -2.0559 -3.4052 1.0523
H -1.4640 -3.8353 -1.3421
H 0.3305 -2.3292 -2.2451
H -0.7073 0.9592 -1.4946

Rotational constants (GHz): 2.524, 0.504, 0.491

CSc1nncc2ccccc12, C9H8N2S

20
CSc1nncc2ccccc12 C9H8N2S
C -1.7567 -3.3523 0.5444
S -1.6651 -1.8965 -0.5039
C -0.3978 -0.9964 0.3071
N 0.1430 -1.5211 1.3776
N 1.1355 -0.8516 2.0432
C 1.5291 0.3093 1.5995
C 0.9965 0.9523 0.4472
C 1.4409 2.2089 -0.0084
C 0.8758 2.7630 -1.1321
C -0.1419 2.0806 -1.8267
C -0.5869 0.8528 -1.3938
C -0.0173 0.2739 -0.2430
H -2.5317 -3.9755 0.1050
H -2.0228 -3.0717 1.5581
H -0.8057 -3.8743 0.5499
H 2.3163 0.7863 2.1706
H 2.2228 2.7238 0.5331
H 1.2102 3.7268 -1.4882
H -0.5761 2.5281 -2.7091
H -1.3681 0.3336 -1.9305

Rotational constants (GHz): 1.575, 0.673, 0.473

CN(CCl)C(=O)CN, C4H9ClN2O

17
CN(CCl)C(=O)CN C4H9ClN2O
C -0.2957 -1.2988 1.7662
N -0.3198 -0.2067 0.8050
C -1.5734 0.3862 0.5463
Cl -2.6451 -0.6411 -0.5132
C 0.7197 -0.1228 -0.1008
O 1.7079 -0.8195 0.0070
C 0.5956 0.9128 -1.2183
N 1.7321 0.9526 -2.1100
H -0.8560 -1.0014 2.6498
H -0.7407 -2.2011 1.3449
H 0.7343 -1.5036 2.0325
H -1.4796 1.3323 0.0311
H -2.1280 0.5106 1.4691
H -0.3059 0.7057 -1.7967
H 0.4613 1.8983 -0.7670
H 2.5794 1.0342 -1.5624
H 1.8139 0.0621 -2.5836

Rotational constants (GHz): 2.355, 1.144, 0.866

C[C@H](N)CCBr, C4H10BrN

16
C[C@H](N)CCBr C4H10BrN
C 0.3129 1.8108 0.4154
C 0.4669 0.3462 0.0268
N 0.8287 0.1388 -1.3767
C -0.8166 -0.4228 0.3137
C -0.6852 -1.9173 0.1287
Br 0.4485 -2.7062 1.5101
H -0.5074 2.2684 -0.1420
H 1.2230 2.3677 0.1943
H 0.0987 1.9162 1.4792
H 1.2664 -0.0960 0.6246
H 0.2050 0.6713 -1.9731
H 1.7611 0.4883 -1.5536
H -1.5912 -0.0715 -0.3784
H -1.1659 -0.2033 1.3235
H -1.6364 -2.4298 0.2216
H -0.2086 -2.1608 -0.8142

Rotational constants (GHz): 4.723, 0.964, 0.938